Calculated geometry and vibrations (gas phase, Å, at the energy minimum)

CS[C@@H]1C[C@H]1/C=C/CN, C7H13NS

Harmonic vibrations (cm^-1): 40, 66, 85, 114, 148, 169, 173, 256, 291, 312, 356, 392, 476, 511, 709, 746, 812, 854, 864, 889, 921, 931, 974, 978, 986, 1012, 1071, 1077, 1088, 1107, 1118, 1149, 1215, 1232, 1263, 1310, 1325, 1355, 1366, 1390, 1420, 1474, 1487, 1491, 1495, 1664, 1716, 3043, 3043, 3087, 3122, 3130, 3130, 3144, 3146, 3148, 3167, 3240, 3496, 3581
Zero-point energy: 499 kJ/mol
Entropy at 298.15 K (vibrations below 60 cm^-1 counted as 60): 439.8 J/(mol K)
Rotational constants (GHz): 2.620, 0.547, 0.471

22
CS[C@@H]1C[C@H]1/C=C/CN C7H13NS
C -2.5418 0.6021 1.5641
S 2.8303 -0.6349 -1.7286
C 2.0656 0.1794 -0.3574
C -1.3949 -0.2145 1.0500
H 0.7656 -1.5429 0.0936
H -3.2032 1.2395 -0.2569
H -2.1690 1.5649 1.9153
H 1.9451 1.2507 -0.4583
C 2.3686 -0.3395 1.0147
C 1.4929 -0.4980 -2.9275
H -1.6232 -1.2232 0.7155
H 2.4755 0.3851 1.8083
H -4.0411 -0.0210 0.3192
H 0.5919 -0.9738 -2.5460
C 0.9925 -0.5407 0.4324
H 0.0804 1.2446 1.2981
N -3.6046 0.8516 0.5873
H -3.0011 0.1090 2.4222
C -0.1408 0.2349 0.9603
H 1.2891 0.5441 -3.1633
H 3.0064 -1.2072 1.0875
H 1.8159 -1.0100 -3.8307

CS[C@@H]1C[C@H]1/C=C\CN, C7H13NS

Harmonic vibrations (cm^-1): 22, 47, 89, 94, 159, 181, 205, 251, 305, 324, 331, 413, 536, 576, 708, 742, 771, 842, 863, 890, 913, 928, 976, 983, 995, 1002, 1031, 1073, 1089, 1098, 1116, 1140, 1208, 1234, 1276, 1290, 1348, 1356, 1375, 1390, 1460, 1474, 1487, 1489, 1501, 1665, 1704, 3041, 3056, 3106, 3128, 3128, 3144, 3145, 3149, 3151, 3189, 3240, 3492, 3575
Zero-point energy: 499 kJ/mol
Entropy at 298.15 K (vibrations below 60 cm^-1 counted as 60): 437.4 J/(mol K)
Rotational constants (GHz): 2.059, 0.714, 0.571

22
CS[C@@H]1C[C@H]1/C=C\CN C7H13NS
H 0.0329 -2.2475 -0.7366
C -2.1341 0.6365 1.0746
C 0.0230 1.4531 0.0167
H 0.4952 -0.3828 1.1206
C 0.9274 -2.4895 -1.3074
C 1.9795 -0.1268 -0.4776
C 2.3736 0.6850 0.7171
H -3.8182 0.6322 -0.0865
H -1.8038 2.4303 -0.1520
H -1.5234 -0.1243 1.5567
H -2.6400 1.1799 1.8736
H 1.0350 -3.5700 -1.3642
H 2.7047 1.6979 0.5420
C 0.9164 0.3769 0.4787
H 0.8448 -2.0868 -2.3145
H 2.8624 0.1690 1.5294
N -3.1681 -0.0465 0.2893
H 0.4950 2.2069 -0.6064
H -2.7390 -0.4942 -0.5111
C -1.2831 1.5810 0.2784
H 2.0266 0.3666 -1.4403
S 2.3933 -1.8467 -0.4804

CS[C@@H]1C[C@H]1/C=C\S(C)(=O)=O, C7H12O2S2

Harmonic vibrations (cm^-1): 30, 47, 76, 97, 153, 167, 186, 217, 250, 267, 289, 334, 356, 386, 438, 484, 542, 619, 689, 728, 729, 756, 812, 870, 886, 937, 971, 976, 984, 988, 994, 1017, 1078, 1092, 1119, 1145, 1172, 1226, 1259, 1287, 1347, 1355, 1366, 1370, 1424, 1458, 1463, 1477, 1485, 1496, 1665, 3045, 3057, 3134, 3138, 3145, 3149, 3151, 3163, 3173, 3208, 3217, 3242
Zero-point energy: 481 kJ/mol
Entropy at 298.15 K (vibrations below 60 cm^-1 counted as 60): 470.5 J/(mol K)
Rotational constants (GHz): 1.575, 0.454, 0.402

23
CS[C@@H]1C[C@H]1/C=C\S(C)(=O)=O C7H12O2S2
C 0.5692 -0.4806 0.6361
H 1.4637 -2.4367 1.1665
C -0.1547 0.6033 1.3012
O -3.0222 1.9678 -0.8223
H 0.2758 0.9471 2.2375
C -1.2715 1.2208 0.8969
C 1.4176 -1.4049 1.4793
S -2.1216 0.8763 -0.6004
H 2.5206 0.4678 1.1097
H -1.7297 2.0137 1.4699
H -3.7599 -0.3239 0.5936
C 2.0877 -0.3912 0.6132
H 1.4333 -1.2391 2.5467
C -3.0840 -0.5570 -0.2240
H 2.8813 0.1259 -2.9381
H 2.8520 1.3243 -1.6347
H -3.6427 -0.7902 -1.1280
H -2.4161 -1.3743 0.0352
S 2.9273 -0.9515 -0.8389
O -1.1786 0.5025 -1.6172
H 0.1339 -0.8970 -0.2579
C 2.4511 0.3705 -1.9698
H 1.3678 0.4264 -2.0545

CS/C=C/C1CC1, C6H10S

Harmonic vibrations (cm^-1): 45, 94, 113, 143, 180, 282, 326, 419, 506, 736, 776, 802, 813, 844, 853, 932, 968, 979, 993, 1031, 1049, 1081, 1122, 1136, 1204, 1230, 1256, 1322, 1357, 1410, 1472, 1476, 1492, 1515, 1667, 3047, 3136, 3145, 3148, 3150, 3152, 3156, 3160, 3236, 3249
Zero-point energy: 378 kJ/mol
Entropy at 298.15 K (vibrations below 60 cm^-1 counted as 60): 383.2 J/(mol K)
Rotational constants (GHz): 6.719, 0.890, 0.846

17
CS/C=C/C1CC1 C6H10S
C -2.2072 2.5111 0.9473
H 2.2891 -0.7273 -2.0462
H 0.1087 1.1472 0.1135
S -1.7569 0.9149 1.6537
C -0.4910 -0.8783 0.0547
H 1.9977 0.2791 -0.5616
H -2.7041 2.3843 -0.0109
C 0.5753 -1.4111 -0.8213
H -1.3263 3.1387 0.8319
H -2.8896 2.9860 1.6477
H 2.3094 -2.8012 -0.6106
C 1.8549 -0.6665 -1.0604
H 1.9757 -1.7679 0.8567
H -1.2295 -1.5915 0.4059
C -0.5876 0.3914 0.4593
C 1.8655 -1.9038 -0.2083
H 0.2158 -2.0052 -1.6513

CS/C=C\C1CC1, C6H10S

Harmonic vibrations (cm^-1): 30, 47, 110, 160, 229, 281, 309, 493, 617, 680, 737, 761, 794, 824, 850, 932, 953, 977, 991, 1012, 1054, 1078, 1124, 1134, 1202, 1210, 1232, 1343, 1362, 1408, 1473, 1480, 1493, 1513, 1643, 3050, 3137, 3140, 3143, 3151, 3151, 3156, 3179, 3231, 3246
Zero-point energy: 378 kJ/mol
Entropy at 298.15 K (vibrations below 60 cm^-1 counted as 60): 382.4 J/(mol K)
Rotational constants (GHz): 6.175, 1.120, 1.000

17
CS/C=C\C1CC1 C6H10S
H 1.8130 -0.9190 -0.3244
C 1.3149 -0.9147 -1.2820
C -1.7421 -0.5972 2.7473
H -1.0289 -0.1576 3.4403
H 2.3184 0.9682 -1.8856
H -0.5606 -0.1171 -2.1172
H 1.6302 0.0175 -3.2791
S -0.9894 -0.8638 1.1320
C 0.2908 0.1684 -1.5107
C -0.5618 0.7854 0.7379
H -0.7798 1.5229 1.4999
H -2.6253 0.0311 2.6657
H 1.1232 -1.8890 -1.7045
C -0.0031 1.1367 -0.4262
C 1.6130 0.2214 -2.2196
H -2.0367 -1.5762 3.1163
H 0.2242 2.1831 -0.5900

CS/C=C\[C@@H]1C[C@@H]1B(O)O, C6H11BO2S

Harmonic vibrations (cm^-1): 24, 41, 50, 100, 135, 173, 186, 224, 280, 334, 376, 467, 511, 533, 573, 592, 674, 727, 731, 755, 764, 838, 883, 914, 955, 977, 980, 998, 1015, 1032, 1060, 1082, 1131, 1151, 1220, 1258, 1283, 1335, 1359, 1419, 1423, 1452, 1477, 1492, 1498, 1659, 3048, 3137, 3140, 3143, 3150, 3158, 3168, 3185, 3236, 3855, 3899
Zero-point energy: 444 kJ/mol
Entropy at 298.15 K (vibrations below 60 cm^-1 counted as 60): 451.3 J/(mol K)
Rotational constants (GHz): 2.286, 0.484, 0.466

21
CS/C=C\[C@@H]1C[C@@H]1B(O)O C6H11BO2S
H 3.0620 -1.9337 1.3336
C -1.5739 0.4287 0.4558
H 2.7810 0.0551 -0.1366
H 0.8235 1.4250 -0.2700
H 1.9850 0.7860 -2.3635
C 0.6701 0.4138 -0.6225
H 0.9461 -0.7104 -2.4984
H -3.6202 1.7237 1.9550
H -2.9264 3.3266 2.2413
O 2.5080 -2.5565 0.8646
C 1.4120 0.0242 -1.8575
H -0.9356 -1.0557 -0.8559
C 1.9219 -0.4775 -0.5269
H -3.3109 2.8218 0.5849
C -2.9541 2.4846 1.5544
H 0.9542 -3.6808 -0.5160
S -1.2726 1.8483 1.4384
H -2.5467 -0.0282 0.5894
O 0.9509 -2.7844 -0.8588
C -0.6703 -0.1314 -0.3583
B 1.7960 -1.9793 -0.1527